## Reaction enthalpies from bond strengths, calculated (gas phase, 298.15 K, bond dissociation enthalpies in kcal/mol, ±0.5 kcal/mol)

c1cc(C2CC2)n[nH]1 + O (water) → Oc1cc[nH]n1 + C1CC1 (cyclopropane)
Broken: C-C in c1cc(C2CC2)n[nH]1 118.5, O-H in O (water) 118.6
Formed: C-O in Oc1cc[nH]n1 117.4, C-H in C1CC1 (cyclopropane) 108.7
ΔH = 237.1 - 226.1 = 11.0 kcal/mol